# C56 fullerenes with a closed shell (from a machine-learned potential, ±17 kJ/mol), calculated

cage         pairs of pentagons that share an edge  roundness (shortest over longest axis)  energy above the lowest C56 cage with a closed shell (kJ/mol)
C56 no. 857  6                                      0.78                                    229
C56 no. 853  6                                      0.81                                    239
C56 no. 252  7                                      0.68                                    343
C56 no. 828  7                                      0.76                                    344
C56 no. 466  8                                      0.77                                    394
C56 no. 177  9                                      0.71                                    493
C56 no. 430  12                                     0.66                                    685
C56 no. 34   15                                     0.55                                    1034

---

# C60 fullerenes with a closed shell (from a machine-learned potential, ±17 kJ/mol)

C60 no. 1687: pairs of pentagons that share an edge 6; roundness (shortest over longest axis) 0.91; energy above the lowest C60 cage with a closed shell 539 kJ/mol. C60 no. 1183: pairs of pentagons that share an edge 7; roundness (shortest over longest axis) 0.74; energy above the lowest C60 cage with a closed shell 674 kJ/mol. C60 no. 1023: pairs of pentagons that share an edge 7; roundness (shortest over longest axis) 0.73; energy above the lowest C60 cage with a closed shell 691 kJ/mol. C60 no. 355: pairs of pentagons that share an edge 8; roundness (shortest over longest axis) 0.64; energy above the lowest C60 cage with a closed shell 780 kJ/mol. C60 no. 837: pairs of pentagons that share an edge 8; roundness (shortest over longest axis) 0.72; energy above the lowest C60 cage with a closed shell 780 kJ/mol. C60 no. 1024: pairs of pentagons that share an edge 8; roundness (shortest over longest axis) 0.69; energy above the lowest C60 cage with a closed shell 819 kJ/mol. C60 no. 1130: pairs of pentagons that share an edge 9; roundness (shortest over longest axis) 0.59; energy above the lowest C60 cage with a closed shell 988 kJ/mol. C60 no. 101: pairs of pentagons that share an edge 10; roundness (shortest over longest axis) 0.57; energy above the lowest C60 cage with a closed shell 995 kJ/mol.